Reaction thermochemistry, computed (gas phase, 298.15 K, ±3 kJ/mol)

reaction,heat of reaction (kJ/mol),Gibbs energy of reaction (kJ/mol)
O=CC1CC(O)CO1 + ClCl (chlorine) -> O=CC1OCC(O)C1Cl + Cl (hydrogen chloride),-114,-113
O=CC1COC(Br)C1 + CN (methylamine) -> CN=CC1COC(Br)C1 + O (water),-24,-19
O=CC1COC(C=O)C1 + NO (hydroxylamine) -> O=CC1CC(C=NO)CO1 + O (water),-56,-49
O=CC1COC(CO)C1 + ClCl (chlorine) -> O=CC1COC(Cl)(CO)C1 + Cl (hydrogen chloride),-145,-144
O=CC1COC(Cc2ccccc2)C1 + O[N+](=O)[O-] (nitric acid) -> O=CC1COC(Cc2ccc([N+](=O)[O-])cc2)C1 + O (water),-129,-124
O=CC1COC(O)C1 + CN (methylamine) -> CN=CC1COC(O)C1 + O (water),-20,-14